## Electron affinities of radicals (calculated, isolated molecules, 298.15 K, from a machine-learned potential, ±0.02 eV)

radical: anion, electron affinity (eV)
- C#C[CH]C(=O)NCC: C#C[CH-]C(=O)NCC, 1.905
- C#CCC(=O)[N]CC: C#CCC(=O)[N-]CC, 2.817
- [C]#CCC(=O)NCC: [C-]#CCC(=O)NCC, 3.460